Calculated conformers of COC[C@H]1CCC=C1F (gas phase, atoms numbered as in the SMILES, hydrogens last, ±0.4 kJ/mol)

conformer	shape	energy above the lowest (kJ/mol)
1	C1-O2-C3-C4 180°; O2-C3-C4-C5 69°	0.00
2	C1-O2-C3-C4 -179°; O2-C3-C4-C5 65°	0.15
3	C1-O2-C3-C4 -178°; O2-C3-C4-C5 -50°	0.41
4	C1-O2-C3-C4 -176°; O2-C3-C4-C5 -57°	1.05
5	C1-O2-C3-C4 78°; O2-C3-C4-C5 65°	4.38